**Proton affinities of C=Cc1ccc(S(C)(=O)=O)cn1, computed (gas phase, 298.15 K, machine-learned potential, ±0.5 kcal/mol)**

ion formed: atom; proton affinity (kcal/mol)
C=Cc1ccc(S(C)(=O)=O)c[nH+]1: N; 217.3
C=Cc1ccc(S(C)(=O)=[OH+])cn1: O; 195.6